Enthalpies of isomers, computed (gas phase, 298.15 K, machine-learned potential, ±0.2 kcal/mol):

C7H15NO3S

| isomer | enthalpy above the lowest of these (kcal/mol) |
| --- | --- |
| CN(C)[C@H]1C[C@H](S(C)(=O)=O)CO1 | 0.0 |
| CN(C)[C@H]1C[C@@H](S(C)(=O)=O)CO1 | 0.2 |

C3H6F4OSi

| isomer | enthalpy above the lowest of these (kcal/mol) |
| --- | --- |
| FC[SiH2]OCC(F)(F)F | 0.0 |
| FCCO[SiH2]C(F)(F)F | 2.8 |
| F[C@H](C[SiH3])OC(F)(F)F | 13.5 |
| F[C@H]([SiH3])COC(F)(F)F | 25.9 |

C9H12O3S

| isomer | enthalpy above the lowest of these (kcal/mol) |
| --- | --- |
| CC(=O)O[C@@H]1C=C[C@H]([S@](C)=O)C=C1 | 0.0 |
| CC(=O)O[C@@H]1C=C[C@@H]([S@](C)=O)C=C1 | 0.1 |